**Calculated proton affinities (gas phase, 298.15 K, machine-learned potential, ±0.03 eV)**

**O=C(O)c1ccc2cc([N+](=O)[O-])oc2c1**

ion formed	atom	proton affinity (eV)
O=[N+]([O-])c1cc2ccc(C(O)=[OH+])cc2o1	O	8.335

**O=Cc1cc2ccc(C3CC3)cc2o1**

ion formed	atom	proton affinity (eV)
[OH+]=Cc1cc2ccc(C3CC3)cc2o1	O	9.197

**O=Cc1cc2ccc(Cl)cc2o1**

ion formed	atom	proton affinity (eV)
[OH+]=Cc1cc2ccc(Cl)cc2o1	O	8.855